Proton affinities (computed, isolated molecules, 298.15 K, ±1.9 kJ/mol):

CC(=O)C=NN:

ion formed: atom | proton affinity (kJ/mol)
CC(=[OH+])C=NN: O | 876
CC(=O)C=[NH+]N: N | 857
CC(=O)C=N[NH3+]: N | 849

C=CCCC(=N)[N+](=O)[O-]:

C=CCCC(=[NH2+])[N+](=O)[O-]: N | 838

NCCOC(=O)CN:

NCC(=O)OCC[NH3+]: N | 942
NCCOC(=O)C[NH3+]: N | 935

COCCCCN(C)C:

COCCCC[NH+](C)C: N | 1014

COC1CCCC1Cl:

C[OH+]C1CCCC1Cl: O | 829

O=C(Cl)CC(F)F:

[OH+]=C(Cl)CC(F)F: O | 731

FC1CCOCC1:

FC1CC[OH+]CC1: O | 812

CSCCC(C)C(C)=O:

CSCCC(C)C(C)=[OH+]: O | 881
C[SH+]CCC(C)C(C)=O: S | 860

N=CC=CO:

[NH2+]=CC=CO: N | 922

NS(=O)(=O)C1CCC1:

NS(=O)(=[OH+])C1CCC1: O | 809